Deprotonation enthalpies, calculated (gas phase, 298.15 K, ±0.02 eV)

CC(C)(C)COC(=O)C(N)O:

ion formed: atom | deprotonation enthalpy (eV)
- CC(C)(C)COC(=O)C(N)[O-]: O | 15.751
- CC(C)(C)COC(=O)[C-](N)O: C | 16.142
- CC(C)(C)COC(=O)C([NH-])O: N | 16.230

CC(C)(C)COC(=O)C(N)[N+](=O)[O-]:

- CC(C)(C)COC(=O)[C-](N)[N+](=O)[O-]: C | 14.722

CC(C)C(N)C(=O)OCBr:

- CC(C)[C-](N)C(=O)OCBr: C | 15.529
- CC(C)C([NH-])C(=O)OCBr: N | 16.387

CC(C)C(N)C(=O)OCC(=O)O:

- CC(C)C(N)C(=O)OCC(=O)[O-]: O | 14.425
- CC(C)[C-](N)C(=O)OCC(=O)O: C | 15.068
- CC(C)C(N)C(=O)O[CH-]C(=O)O: C | 15.696